# Reaction thermochemistry (calculated, isolated molecules, 298.15 K, ±3 kJ/mol)

{"reaction": "O=[N+]([O-])N1C=CC=CC1 + water (O) → O=[N+]([O-])N1CC=CC(O)C1", "type": "addition of water to the C=C bond", "reaction_enthalpy_kj_per_mol": -20, "delta_g_kj_per_mol": 29}